Conformers of COC(=O)N(N)c1nsc2c1[C@@H](F)[C@@H](N)CCO2, computed (isolated molecules, atoms numbered as in the SMILES, hydrogens last, ±0.004 eV):

| conformer | shape | energy above the lowest (eV) |
| --- | --- | --- |
| 1 | C1-O2-C3-O4 -2°; O2-C3-N5-N6 -173°; C3-N5-N6-H22 53°; C3-N5-C7-N8 -92°; C12-C14-N15-H26 -62° | 0.000 |
| 2 | C1-O2-C3-O4 -7°; O2-C3-N5-N6 159°; C3-N5-N6-H22 132°; C3-N5-C7-N8 126°; C12-C14-N15-H26 -62° | 0.069 |
| 3 | C1-O2-C3-O4 -1°; O2-C3-N5-N6 0°; C3-N5-N6-H22 65°; C3-N5-C7-N8 -131°; C12-C14-N15-H26 69° | 0.079 |
| 4 | C1-O2-C3-O4 1°; O2-C3-N5-N6 18°; C3-N5-N6-H22 119°; C3-N5-C7-N8 -135°; C12-C14-N15-H26 -57° | 0.108 |
| 5 | C1-O2-C3-O4 1°; O2-C3-N5-N6 21°; C3-N5-N6-H22 -130°; C3-N5-C7-N8 -125°; C12-C14-N15-H26 -53° | 0.110 |